Electron affinities of radicals, calculated (gas phase, 298.15 K, ±0.4 kcal/mol)

| radical | anion | electron affinity (kcal/mol) |
| --- | --- | --- |
| CC(C)CC([NH])CC(F)(F)F | CC(C)CC([NH-])CC(F)(F)F | 30.9 |
| O=C[C]1CC(=O)N1 | O=C[C-]1CC(=O)N1 | 40.2 |
| O=CC1[CH]C(=O)N1 | O=CC1[CH-]C(=O)N1 | 55.3 |
| O=CC1CC(=O)[N]1 | O=CC1CC(=O)[N-]1 | 75.6 |